Conformers (calculated, gas phase, atoms numbered as in the SMILES, hydrogens last, from a machine-learned potential, ±0.1 kcal/mol)

O=S(=O)(Nc1ccccc1)[C@@H]1NN[C@@]2(Br)CCC[C@@H]12:

conformer: shape | relative energy (kcal/mol)
1: O1-S2-N4-C5 58°; S2-N4-C5-C6 -68°; O1-S2-C11-N12 -179° | 0.00
2: O1-S2-N4-C5 -9°; S2-N4-C5-C6 -62°; O1-S2-C11-N12 42° | 1.27
3: O1-S2-N4-C5 176°; S2-N4-C5-C6 -38°; O1-S2-C11-N12 -71° | 1.69
4: O1-S2-N4-C5 145°; S2-N4-C5-C6 35°; O1-S2-C11-N12 165° | 1.97
5: O1-S2-N4-C5 81°; S2-N4-C5-C6 73°; O1-S2-C11-N12 48° | 2.83

O=S(=O)(Nc1ccccc1)[C@@H]1NN[C@@]2(Br)CCC[C@H]12:

1: O1-S2-N4-C5 55°; S2-N4-C5-C6 -67°; O1-S2-C11-N12 176° | 0.00
2: O1-S2-N4-C5 178°; S2-N4-C5-C6 -123°; O1-S2-C11-N12 -174° | 1.73
3: O1-S2-N4-C5 -170°; S2-N4-C5-C6 125°; O1-S2-C11-N12 14°; hydrogen bond N12-H···O1 2.20 Å | 2.16
4: O1-S2-N4-C5 -144°; S2-N4-C5-C6 141°; O1-S2-C11-N12 -159° | 2.49

O=S(=O)(Nc1ccccc1)[C@@H]1NN[C@]2(Br)CCC[C@H]12:

1: O1-S2-N4-C5 58°; S2-N4-C5-C6 118°; O1-S2-C11-N12 176° | 0.00
2: O1-S2-N4-C5 175°; S2-N4-C5-C6 -121°; O1-S2-C11-N12 172° | 2.27
3: O1-S2-N4-C5 -144°; S2-N4-C5-C6 122°; O1-S2-C11-N12 168° | 2.64
4: O1-S2-N4-C5 55°; S2-N4-C5-C6 -67°; O1-S2-C11-N12 174° | 4.04

O=S(=O)(Nc1ccccc1)[C@@H]1c2cn[nH]c2C[C@@H]1Cl:

1: O1-S2-N4-C5 173°; S2-N4-C5-C6 -123°; O1-S2-C11-C12 74° | 0.00
2: O1-S2-N4-C5 48°; S2-N4-C5-C6 149°; O1-S2-C11-C12 -44° | 0.54
3: O1-S2-N4-C5 57°; S2-N4-C5-C6 149°; O1-S2-C11-C12 -166° | 1.45
4: O1-S2-N4-C5 45°; S2-N4-C5-C6 -62°; O1-S2-C11-C12 -65° | 2.05

O=S(=O)(Nc1ccccc1)[C@@H]1c2cn[nH]c2C[C@H]1Cl:

1: O1-S2-N4-C5 172°; S2-N4-C5-C6 -130°; O1-S2-C11-C12 -72° | 0.00
2: O1-S2-N4-C5 -169°; S2-N4-C5-C6 142°; O1-S2-C11-C12 56° | 0.58
3: O1-S2-N4-C5 178°; S2-N4-C5-C6 -133°; O1-S2-C11-C12 -180° | 1.65
4: O1-S2-N4-C5 -177°; S2-N4-C5-C6 -65°; O1-S2-C11-C12 -60° | 1.96
5: O1-S2-N4-C5 -60°; S2-N4-C5-C6 60°; O1-S2-C11-C12 -61° | 2.03

O=S(=O)(Nc1ccccc1)c1c2cnccc2cc2ccncc12:

1: O1-S2-N4-C5 67°; S2-N4-C5-C6 122°; O1-S2-C11-C12 -171° | 0.00
2: O1-S2-N4-C5 68°; S2-N4-C5-C6 124°; O1-S2-C11-C12 3° | 0.01
3: O1-S2-N4-C5 -165°; S2-N4-C5-C6 119°; O1-S2-C11-C12 55° | 0.02